## Calculated geometry (gas phase, Å, at the energy minimum)

41
C15H21N3O2
H 0.040 -0.112 -4.548
H -1.439 1.483 5.516
H 1.627 -1.636 -5.728
H -0.373 2.254 0.768
C 1.495 -0.554 -1.635
H -1.304 2.814 3.354
C -0.444 2.290 3.782
C 0.180 -1.088 -4.075
C 0.535 1.877 2.682
H 1.927 1.064 0.633
H -0.023 0.581 4.996
H -2.985 -1.511 -3.461
C 1.228 -2.008 -4.788
H -2.212 1.254 1.758
N -1.258 -0.386 2.683
N 3.570 -1.618 -1.731
C 0.607 0.354 -0.838
H -1.996 -0.729 4.593
C -0.908 1.111 4.637
H -2.794 0.603 3.753
O -1.032 -1.749 -3.906
H 0.848 -3.019 -4.915
H -1.599 0.034 0.663
C 2.094 -1.813 -3.561
O -0.339 0.875 -1.398
C 1.170 -1.037 -2.898
C -2.076 -0.919 -3.418
H 4.104 -2.666 -3.408
H 1.175 1.086 3.081
C -1.371 0.570 1.584
C 0.946 0.582 0.608
H 1.104 -0.388 1.088
N 2.675 -0.875 -1.085
H 1.194 2.713 2.440
H -2.187 -0.033 -4.048
C 3.312 -2.083 -2.961
H 0.052 3.005 4.440
H -1.741 -1.237 2.435
C -0.094 1.388 1.372
C -1.820 0.120 3.932
H -1.885 -0.595 -2.397
SMILES: CO[C@@H]1Cc2cnnc(C(=O)C[C@@H]3CCCCNC3)c21